Bonds broken and formed, computed (gas phase, 298.15 K, bond dissociation enthalpies in kJ/mol, machine-learned potential, ±2 kJ/mol)

c1nnc2c(n1)CCC2 + hydrogen chloride (Cl) -> ClC1Cc2ncnnc2C1 + hydrogen ([H][H])
Broken: C-H in c1nnc2c(n1)CCC2 407.4, Cl-H in hydrogen chloride (Cl) 431.1
Formed: C-Cl in ClC1Cc2ncnnc2C1 341.5, H-H in hydrogen ([H][H]) 435.4
ΔH = 838.5 - 776.9 = 61.6 kJ/mol